## Electron affinities of radicals, computed (gas phase, 298.15 K, machine-learned potential, ±0.02 eV)

{"radical": "[CH2]S(=O)C1C=COC1", "anion": "[CH2-]S(=O)C1C=COC1", "electron_affinity_ev": 1.880}
{"radical": "CS(=O)[C]1C=COC1", "anion": "CS(=O)[C-]1C=COC1", "electron_affinity_ev": 1.247}
{"radical": "[CH2]S(=O)(=O)c1nnccc1NC1CCCCSC1", "anion": "[CH2-]S(=O)(=O)c1nnccc1NC1CCCCSC1", "electron_affinity_ev": 2.648}
{"radical": "CS(=O)(=O)c1nnccc1[N]C1CCCCSC1", "anion": "CS(=O)(=O)c1nnccc1[N-]C1CCCCSC1", "electron_affinity_ev": 3.210}